Heats of reaction, computed (gas phase, 298.15 K, ±0.6 kcal/mol)

reaction: type | heat of reaction (kcal/mol)
CCn1cncn1 + O[N+](=O)[O-] -> CCn1cnc([N+](=O)[O-])n1 + O: nitration of the aromatic ring with nitric acid | -22.7
CCn1cncn1 + O[N+](=O)[O-] -> CCn1ncnc1[N+](=O)[O-] + O: nitration of the aromatic ring with nitric acid | -21.4
CCn1cncn1 + ClCl -> CCn1cnc(Cl)n1 + Cl: chlorination of the aromatic ring | -27.1
CCn1cncn1 + ClCl -> CC(Cl)n1cncn1 + Cl: chlorination of a saturated carbon | -28.2
CCn1cncn1 + ClCl -> ClCCn1cncn1 + Cl: chlorination of a saturated carbon | -27.4
CCn1cncn1 + ClCl -> CCn1ncnc1Cl + Cl: chlorination of the aromatic ring | -27.0
CCn1cncn1 + C -> CC + Cn1cncn1: exchange of groups with methane | 4.8
CCn1nccn1 + ClCl -> ClCCn1nccn1 + Cl: chlorination of a saturated carbon | -26.9
CCn1nccn1 + C -> CC + Cn1nccn1: exchange of groups with methane | 4.9
CCn1nccn1 + ClCl -> CCn1ncc(Cl)n1 + Cl: chlorination of the aromatic ring | -26.1
CCn1nccn1 + O[N+](=O)[O-] -> CCn1ncc([N+](=O)[O-])n1 + O: nitration of the aromatic ring with nitric acid | -24.3
CCn1nccn1 + ClCl -> CC(Cl)n1nccn1 + Cl: chlorination of a saturated carbon | -28.1
CCn1ncnc1F + ClCl -> Fc1ncnn1CCCl + Cl: chlorination of a saturated carbon | -27.1
CCn1ncnc1F + C -> CC + Cn1ncnc1F: exchange of groups with methane | 4.9
CCn1ncnc1F + ClCl -> CCn1nc(Cl)nc1F + Cl: chlorination of the aromatic ring | -26.6
CCn1ncnc1F + O[N+](=O)[O-] -> CCn1nc([N+](=O)[O-])nc1F + O: nitration of the aromatic ring with nitric acid | -21.7
CCn1ncnc1F + ClCl -> CC(Cl)n1ncnc1F + Cl: chlorination of a saturated carbon | -27.8
CCn1ncnn1 + ClCl -> CC(Cl)n1ncnn1 + Cl: chlorination of a saturated carbon | -26.7
CCn1ncnn1 + C -> CC + Cn1ncnn1: exchange of groups with methane | 4.9
CCn1ncnn1 + ClCl -> CCn1nnc(Cl)n1 + Cl: chlorination of the aromatic ring | -25.3
CCn1ncnn1 + ClCl -> ClCCn1ncnn1 + Cl: chlorination of a saturated carbon | -26.0
CCn1ncnn1 + O[N+](=O)[O-] -> CCn1nnc([N+](=O)[O-])n1 + O: nitration of the aromatic ring with nitric acid | -18.9